## Bonds broken and formed (calculated, isolated molecules, 298.15 K, bond dissociation enthalpies in kJ/mol, from a machine-learned potential, ±2 kJ/mol)

NC(=O)CC(O)CCO + O -> NC(=O)CC(O)CO + CO; broken C-C in NC(=O)CC(O)CCO 377, O-H in O 496; formed C-O in NC(=O)CC(O)CO 407, C-H in CO 402; ΔH 873 - 809 = 64 kJ/mol